Heats of reaction, calculated (isolated molecules, 298.15 K, machine-learned potential, ±3 kJ/mol):

reaction: type; heat of reaction (kJ/mol)
OC(Cl)c1ccc(C(F)(F)F)cc1 + chlorine, ClCl ⇌ OC(Cl)c1ccc(C(F)(F)F)c(Cl)c1 + hydrogen chloride, Cl: chlorination of the aromatic ring; -108.0